# Conformers of CC(=O)c1csnc1[C@@H](C=O)NC(=O)Nc1cccnc1C (calculated, gas phase, atoms numbered as in the SMILES, hydrogens last, ±0.004 eV)

| conformer | shape | relative energy (eV) |
| --- | --- | --- |
| 1 | C1-C2-C4-C5 -13°; N7-C8-C9-C10 117°; C8-C9-C10-O11 -16°; C8-C9-N12-C13 137°; C9-N12-C13-O14 -6°; hydrogen bond N12-H···O3 2.03 Å | 0.000 |
| 2 | C1-C2-C4-C5 -21°; N7-C8-C9-C10 -6°; C8-C9-C10-O11 108°; C8-C9-N12-C13 -32°; C9-N12-C13-O14 127°; hydrogen bond N12-H···O3 2.28 Å; hydrogen bond N15-H···O11 1.99 Å | 0.017 |
| 3 | C1-C2-C4-C5 -6°; N7-C8-C9-C10 124°; C8-C9-C10-O11 -32°; C8-C9-N12-C13 70°; C9-N12-C13-O14 -171°; hydrogen bond N12-H···O3 2.24 Å | 0.017 |
| 4 | C1-C2-C4-C5 -7°; N7-C8-C9-C10 -99°; C8-C9-C10-O11 102°; C8-C9-N12-C13 177°; C9-N12-C13-O14 -14° | 0.061 |
| 5 | C1-C2-C4-C5 -9°; N7-C8-C9-C10 -98°; C8-C9-C10-O11 106°; C8-C9-N12-C13 174°; C9-N12-C13-O14 -13° | 0.062 |